Effects of one substituent (computed, gas phase, 298.15 K, ±2 kJ/mol)

Bond dissociation enthalpy:

| substituent | molecule | product | bond dissociation enthalpy (kJ/mol) |
| --- | --- | --- | --- |
| 4-cyanophenyl | COC(=O)OCc1ccc(C#N)cc1 | COC([O])=O + [CH2]c1ccc(C#N)cc1 | 317.1 |
| 4-pyridyl | COC(=O)OCc1ccncc1 | COC([O])=O + [CH2]c1ccncc1 | 321.7 |
| phenyl | COC(=O)OCc1ccccc1 | COC([O])=O + [CH2]c1ccccc1 | 321.8 |
| 4-methoxyphenyl | COC(=O)OCc1ccc(OC)cc1 | COC([O])=O + [CH2]c1ccc(OC)cc1 | 322.5 |
| carboxy | COC(=O)OCC(=O)O | COC([O])=O + [CH2]C(=O)O | 346.9 |
| dihydroxyboryl | COC(=O)OCB(O)O | COC([O])=O + [CH2]B(O)O | 354.7 |
| methoxymethyl | COCCOC(=O)OC | [CH2]COC + COC([O])=O | 374.7 |
| allyl | C=CCCOC(=O)OC | [CH2]CC=C + COC([O])=O | 377.5 |

| substituent | molecule | product | bond dissociation enthalpy (kJ/mol) |
| --- | --- | --- | --- |
| methoxycarbonyl | COC(=O)CC(C#N)CC=O | COC(=O)CC(C#N)C[C]=O + [H] | 376.3 |
| tert-butyl | CC(C)(C)CC(C#N)CC=O | CC(C)(C)CC(C#N)C[C]=O + [H] | 376.4 |
| H | CC(C#N)CC=O | CC(C#N)C[C]=O + [H] | 376.7 |
| 4-methylphenyl | Cc1ccc(CC(C#N)CC=O)cc1 | Cc1ccc(CC(C#N)C[C]=O)cc1 + [H] | 376.8 |
| phenyl | N#CC(CC=O)Cc1ccccc1 | N#CC(C[C]=O)Cc1ccccc1 + [H] | 376.9 |
| chloro | N#CC(CCl)CC=O | N#CC(CCl)C[C]=O + [H] | 379.2 |
| acetamido | CC(=O)NCC(C#N)CC=O | CC(=O)NCC(C#N)C[C]=O + [H] | 381.8 |

Deprotonation enthalpy:

| substituent | molecule | product | deprotonation enthalpy (kJ/mol) |
| --- | --- | --- | --- |
| nitro | O=C(NC(Cl)[N+](=O)[O-])c1ccccc1 | O=C([N-]C(Cl)[N+](=O)[O-])c1ccccc1 | 1370.3 |
| cyano | N#CC(Cl)NC(=O)c1ccccc1 | N#CC(Cl)[N-]C(=O)c1ccccc1 | 1372.0 |
| trifluoromethyl | O=C(NC(Cl)C(F)(F)F)c1ccccc1 | O=C([N-]C(Cl)C(F)(F)F)c1ccccc1 | 1389.4 |
| hydroxymethyl | O=C(NC(Cl)CO)c1ccccc1 | O=C([N-]C(Cl)CO)c1ccccc1 | 1410.5 |
| ethynyl | C#CC(Cl)NC(=O)c1ccccc1 | C#CC(Cl)[N-]C(=O)c1ccccc1 | 1413.1 |
| isopropyl | CC(C)C(Cl)NC(=O)c1ccccc1 | CC(C)C(Cl)[N-]C(=O)c1ccccc1 | 1426.6 |
| ethyl | CCC(Cl)NC(=O)c1ccccc1 | CCC(Cl)[N-]C(=O)c1ccccc1 | 1427.9 |
| H | O=C(NCCl)c1ccccc1 | O=C([N-]CCl)c1ccccc1 | 1431.2 |